Enthalpies of homolysis, calculated (isolated molecules, 298.15 K, some bonds left out, machine-learned potential, ±0.6 kcal/mol):

**CS(=O)(=O)c1ccc(C(N)=O)cn1**

bond: radicals formed; enthalpy of homolysis (kcal/mol)
- C-S: methyl radical, [CH3] + NC(=O)c1ccc([S](=O)=O)nc1; 73.2
- C-S: C[S](=O)=O + NC(=O)c1cc[c]nc1; 76.1
- C-C: CS(=O)(=O)c1cc[c]cn1 + N[C]=O; 100.5
- C-N: CS(=O)(=O)c1ccc([C]=O)cn1 + amino radical, [NH2]; 99.6
- C-H: [CH2]S(=O)(=O)c1ccc(C(N)=O)cn1 + hydrogen atom, [H]; 104.8
- C-H: CS(=O)(=O)c1[c]cc(C(N)=O)cn1 + hydrogen atom, [H]; 116.1
- C-H: CS(=O)(=O)c1c[c]c(C(N)=O)cn1 + hydrogen atom, [H]; 111.1
- N-H: CS(=O)(=O)c1ccc(C([NH])=O)cn1 + hydrogen atom, [H]; 111.4
- C-H: CS(=O)(=O)c1ccc(C(N)=O)[c]n1 + hydrogen atom, [H]; 106.2

**C#CCNC(=O)C(N)N**

- C-C: [C]#C + [CH2]NC(=O)C(N)N; 115.4
- C-N: C#C[CH2] + [NH]C(=O)C(N)N; 85.9
- C-N: C#CC[NH] + NC(N)[C]=O; 99.7
- C-C: C#CCN[C]=O + N[CH]N; 83.7
- C-N: C#CCNC(=O)[CH]N + amino radical, [NH2]; 76.0
- C-H: [C]#CCNC(=O)C(N)N + hydrogen atom, [H]; 133.5
- C-H: C#C[CH]NC(=O)C(N)N + hydrogen atom, [H]; 81.7
- N-H: C#CC[N]C(=O)C(N)N + hydrogen atom, [H]; 111.3
- C-H: C#CCNC(=O)[C](N)N + hydrogen atom, [H]; 81.6
- N-H: C#CCNC(=O)C([NH])N + hydrogen atom, [H]; 100.7

**CCCC=Cc1cccc(C(N)=O)c1**

- C-C: methyl radical, [CH3] + [CH2]CC=Cc1cccc(C(N)=O)c1; 90.1
- C-C: ethyl radical, [CH2]C + [CH2]C=Cc1cccc(C(N)=O)c1; 69.9
- C-C: [CH2]CC + [CH]=Cc1cccc(C(N)=O)c1; 101.0
- C-C: [CH]=CCCC + NC(=O)c1c[c]ccc1; 117.1
- C-C: CCCC=Cc1c[c]ccc1 + N[C]=O; 100.5
- C-N: CCCC=Cc1cccc([C]=O)c1 + amino radical, [NH2]; 97.9
- C-H: [CH2]CCC=Cc1cccc(C(N)=O)c1 + hydrogen atom, [H]; 101.3
- C-H: C[CH]CC=Cc1cccc(C(N)=O)c1 + hydrogen atom, [H]; 98.9
- C-H: CC[CH]C=Cc1cccc(C(N)=O)c1 + hydrogen atom, [H]; 80.5
- C-H: CCC[C]=Cc1cccc(C(N)=O)c1 + hydrogen atom, [H]; 108.0
- C-H: CCCC=[C]c1cccc(C(N)=O)c1 + hydrogen atom, [H]; 104.3
- C-H: CCCC=Cc1[c]ccc(C(N)=O)c1 + hydrogen atom, [H]; 113.1
- C-H: CCCC=Cc1c[c]cc(C(N)=O)c1 + hydrogen atom, [H]; 112.8
- C-H: CCCC=Cc1cc[c]c(C(N)=O)c1 + hydrogen atom, [H]; 111.1
- N-H: CCCC=Cc1cccc(C([NH])=O)c1 + hydrogen atom, [H]; 110.3
- C-H: CCCC=Cc1[c]c(C(N)=O)ccc1 + hydrogen atom, [H]; 110.4

**O=C(O)c1cccc(NCCO)c1**

- C-O: O=[C]c1cccc(NCCO)c1 + hydroxyl radical, [OH]; 109.3
- C-C: O=[C]O + OCCNc1c[c]ccc1; 107.2
- C-N: O=C(O)c1c[c]ccc1 + [NH]CCO; 100.7
- C-N: [NH]c1cccc(C(=O)O)c1 + [CH2]CO; 75.9
- C-C: [CH2]Nc1cccc(C(=O)O)c1 + [CH2]O; 79.2
- C-O: [CH2]CNc1cccc(C(=O)O)c1 + hydroxyl radical, [OH]; 95.6
- O-H: [O]C(=O)c1cccc(NCCO)c1 + hydrogen atom, [H]; 109.0
- C-H: O=C(O)c1[c]ccc(NCCO)c1 + hydrogen atom, [H]; 114.8
- C-H: O=C(O)c1c[c]cc(NCCO)c1 + hydrogen atom, [H]; 112.7
- C-H: O=C(O)c1cc[c]c(NCCO)c1 + hydrogen atom, [H]; 112.8
- N-H: O=C(O)c1cccc([N]CCO)c1 + hydrogen atom, [H]; 88.4
- C-H: O=C(O)c1cccc(N[CH]CO)c1 + hydrogen atom, [H]; 90.4
- C-H: O=C(O)c1cccc(NC[CH]O)c1 + hydrogen atom, [H]; 94.5
- O-H: [O]CCNc1cccc(C(=O)O)c1 + hydrogen atom, [H]; 105.6
- C-H: O=C(O)c1[c]c(NCCO)ccc1 + hydrogen atom, [H]; 113.8

**CC(=O)Oc1cc(C)nc(Cl)n1**

- C-O: acetyl radical, C[C]=O + Cc1cc([O])nc(Cl)n1; 85.9
- C-C: CC(=O)Oc1c[c]nc(Cl)n1 + methyl radical, [CH3]; 102.8
- C-Cl: CC(=O)Oc1cc(C)n[c]n1 + chlorine atom, [Cl]; 93.4
- C-H: [CH2]C(=O)Oc1cc(C)nc(Cl)n1 + hydrogen atom, [H]; 98.4
- C-H: CC(=O)Oc1[c]c(C)nc(Cl)n1 + hydrogen atom, [H]; 114.9
- C-H: [CH2]c1cc(OC(C)=O)nc(Cl)n1 + hydrogen atom, [H]; 92.6

**O=C1C=CCC([SiH3])C1**

- C-Si: O=C1C=CC[CH]C1 + [SiH3]; 82.2
- C-H: O=C1[C]=CCC([SiH3])C1 + hydrogen atom, [H]; 112.7
- C-H: O=C1C=[C]CC([SiH3])C1 + hydrogen atom, [H]; 107.8
- C-H: O=C1C=C[CH]C([SiH3])C1 + hydrogen atom, [H]; 80.8
- C-H: O=C1C=CC[C]([SiH3])C1 + hydrogen atom, [H]; 94.1
- Si-H: O=C1C=CCC([SiH2])C1 + hydrogen atom, [H]; 92.5
- C-H: O=C1[CH]C([SiH3])CC=C1 + hydrogen atom, [H]; 90.3